# Calculated bonds broken and formed (isolated molecules, 298.15 K, bond dissociation enthalpies in kJ/mol, from a machine-learned potential, ±2 kJ/mol)

FC(F)(F)c1cncc(Cl)c1 + OO -> O + Oc1c(Cl)cncc1C(F)(F)F: ΔH -288 kJ/mol
  broken: H-C in FC(F)(F)c1cncc(Cl)c1 483, O-O in OO 210
  formed: H-O in O 496, C-O in Oc1c(Cl)cncc1C(F)(F)F 485